Computed enthalpies of isomers (gas phase, 298.15 K, ±0.009 eV)

**C6H7NO4**

isomer,ΔH relative to the lowest isomer listed (eV)
CC(=O)O/C=N/C(=O)CC=O,0.000
CC(=O)O/C=N\C(=O)CC=O,0.031

**C14H12FN**

isomer,ΔH relative to the lowest isomer listed (eV)
Fc1ccc(C/N=C/c2ccccc2)cc1,0.000
Fc1ccc(C/N=C\c2ccccc2)cc1,0.223

**C20H33NO2**

isomer,ΔH relative to the lowest isomer listed (eV)
O=C(N[C@@]12CCCCC[C@H]1CC2)[C@@H]1CC[C@@H]2CCCC[C@@H]2OC1,0.000
O=C(N[C@@]12CCCCC[C@@H]1CC2)[C@@H]1CC[C@H]2CCCC[C@@H]2OC1,0.040
O=C(N[C@@]12CCCCC[C@H]1CC2)[C@@H]1CC[C@H]2CCCC[C@@H]2OC1,0.065
O=C(N[C@@]12CCCCC[C@@H]1CC2)[C@H]1CC[C@@H]2CCCC[C@@H]2OC1,0.132

**C7H15NO**

isomer,ΔH relative to the lowest isomer listed (eV)
CC[C@@H]1CO[C@@H](CN)C1,0.000
CC[C@@H]1CO[C@H](CN)C1,0.007

**C9H19NO**

isomer,ΔH relative to the lowest isomer listed (eV)
CC(C)CN(C)/C=C/CCO,0.000
CC(C)CN(C)/C=C\CCO,0.170

**C9H13N**

isomer,ΔH relative to the lowest isomer listed (eV)
C#CC/C(CC1CC1)=N/C,0.000
C#CC/C(CC1CC1)=N\C,0.035